# Calculated effects of one substituent (isolated molecules, 298.15 K, from a machine-learned potential, ±2 kJ/mol)

## Bond dissociation enthalpy

substituent	molecule	product	bond dissociation enthalpy (kJ/mol)
H	CNC(=O)C(N)c1cccs1	CN[C]=O + N[CH]c1cccs1	287.5
isopropenyl	C=C(C)CNC(=O)C(N)c1cccs1	C=C(C)CN[C]=O + N[CH]c1cccs1	290.1
chloro	NC(C(=O)NCCl)c1cccs1	N[CH]c1cccs1 + O=[C]NCCl	292.5
tert-butyl	CC(C)(C)CNC(=O)C(N)c1cccs1	CC(C)(C)CN[C]=O + N[CH]c1cccs1	291.4
phenoxy	NC(C(=O)NCOc1ccccc1)c1cccs1	N[CH]c1cccs1 + O=[C]NCOc1ccccc1	292.5
dimethylamino	CN(C)CNC(=O)C(N)c1cccs1	CN(C)CN[C]=O + N[CH]c1cccs1	285.4

## Proton affinity

substituent	molecule	product	proton affinity (kJ/mol)
carboxy	N#CCCC(=O)SCC(=O)O	N#CCCC(=[OH+])SCC(=O)O	844.4
4-(trifluoromethyl)phenyl	N#CCCC(=O)SCc1ccc(C(F)(F)F)cc1	N#CCCC(=[OH+])SCc1ccc(C(F)(F)F)cc1	826.4
acetyl	CC(=O)CSC(=O)CCC#N	CC(=O)CSC(=[OH+])CCC#N	852.9
cyclobutyl	N#CCCC(=O)SCC1CCC1	N#CCCC(=[OH+])SCC1CCC1	837.9
H	CSC(=O)CCC#N	CSC(=[OH+])CCC#N	825.0
methylthio	CSCSC(=O)CCC#N	CSCSC(=[OH+])CCC#N	832.5
fluoromethyl	N#CCCC(=O)SCCF	N#CCCC(=[OH+])SCCF	822.1